## Bond dissociation enthalpies (computed, gas phase, 298.15 K, some bonds left out, machine-learned potential, ±0.019 eV)

### CCC(N)CS

| bond | radicals formed | bond dissociation enthalpy (eV) |
| --- | --- | --- |
| C-S | [CH2]C(N)CC + sulfanyl radical, [SH] | 3.296 |
| C-C | CC[CH]N + [CH2]S | 3.379 |
| C-C | ethyl radical, [CH2]C + N[CH]CS | 3.500 |
| C-N | CC[CH]CS + amino radical, [NH2] | 3.711 |
| S-H | CCC(N)C[S] + hydrogen atom, [H] | 3.761 |
| C-C | methyl radical, [CH3] + [CH2]C(N)CS | 3.886 |
| C-H | CC[C](N)CS + hydrogen atom, [H] | 3.915 |
| C-H | CCC(N)[CH]S + hydrogen atom, [H] | 4.031 |
| C-H | C[CH]C(N)CS + hydrogen atom, [H] | 4.282 |
| C-H | [CH2]CC(N)CS + hydrogen atom, [H] | 4.368 |
| N-H | CCC([NH])CS + hydrogen atom, [H] | 4.370 |

### CC(CS)[N+](=O)[O-]

| bond | radicals formed | bond dissociation enthalpy (eV) |
| --- | --- | --- |
| C-N | C[CH]CS + O=[N+][O-] | 2.647 |
| C-S | [CH2]C(C)[N+](=O)[O-] + sulfanyl radical, [SH] | 3.288 |
| C-C | C[CH][N+](=O)[O-] + [CH2]S | 3.486 |
| C-C | methyl radical, [CH3] + O=[N+]([O-])[CH]CS | 3.788 |
| S-H | CC(C[S])[N+](=O)[O-] + hydrogen atom, [H] | 3.819 |
| C-H | C[C](CS)[N+](=O)[O-] + hydrogen atom, [H] | 4.014 |
| C-H | CC([CH]S)[N+](=O)[O-] + hydrogen atom, [H] | 4.061 |
| C-H | [CH2]C(CS)[N+](=O)[O-] + hydrogen atom, [H] | 4.468 |

### C=CCC=CS(C)(=O)=O

| bond | radicals formed | bond dissociation enthalpy (eV) |
| --- | --- | --- |
| C-S | C=CCC=C[S](=O)=O + methyl radical, [CH3] | 3.120 |
| C-H | C=C[CH]C=CS(C)(=O)=O + hydrogen atom, [H] | 3.283 |
| C-S | [CH]=CCC=C + C[S](=O)=O | 3.564 |
| C-C | vinyl radical, [CH]=C + [CH2]C=CS(C)(=O)=O | 3.751 |
| C-C | allyl radical, [CH2]C=C + [CH]=CS(C)(=O)=O | 3.801 |
| C-H | [CH2]S(=O)(=O)C=CCC=C + hydrogen atom, [H] | 4.521 |
| C-H | C=CC[C]=CS(C)(=O)=O + hydrogen atom, [H] | 4.676 |
| C-H | C=[C]CC=CS(C)(=O)=O + hydrogen atom, [H] | 4.704 |
| C-H | [CH]=CCC=CS(C)(=O)=O + hydrogen atom, [H] | 4.854 |
| C-H | C=CCC=[C]S(C)(=O)=O + hydrogen atom, [H] | 4.857 |

### Nc1ccc([N+](=O)[O-])o1

| bond | radicals formed | bond dissociation enthalpy (eV) |
| --- | --- | --- |
| C-N | Nc1cc[c]o1 + O=[N+][O-] | 3.415 |
| N-H | [NH]c1ccc([N+](=O)[O-])o1 + hydrogen atom, [H] | 3.531 |
| C-N | amino radical, [NH2] + O=[N+]([O-])c1cc[c]o1 | 4.963 |
| C-H | Nc1[c]cc([N+](=O)[O-])o1 + hydrogen atom, [H] | 5.260 |
| C-H | Nc1c[c]c([N+](=O)[O-])o1 + hydrogen atom, [H] | 5.278 |

### O=C(CCO)OO

| bond | radicals formed | bond dissociation enthalpy (eV) |
| --- | --- | --- |
| O-O | [O]C(=O)CCO + hydroxyl radical, [OH] | 2.032 |
| C-O | O=[C]CCO + [O]O | 3.594 |
| C-C | [CH2]C(=O)OO + [CH2]O | 3.672 |
| C-H | O=C(C[CH]O)OO + hydrogen atom, [H] | 4.121 |
| C-O | [CH2]CC(=O)OO + hydroxyl radical, [OH] | 4.160 |
| C-H | O=C([CH]CO)OO + hydrogen atom, [H] | 4.182 |
| O-H | [O]OC(=O)CCO + hydrogen atom, [H] | 4.196 |
| O-H | [O]CCC(=O)OO + hydrogen atom, [H] | 4.658 |

### NCC1=CC1CCl

| bond | radicals formed | bond dissociation enthalpy (eV) |
| --- | --- | --- |
| C-N | amino radical, [NH2] + [CH2]C1=CC1CCl | 3.087 |
| C-H | N[CH]C1=CC1CCl + hydrogen atom, [H] | 3.340 |
| C-Cl | [CH2]C1C=C1CN + chlorine atom, [Cl] | 3.543 |
| C-C | NCC1=C[CH]1 + [CH2]Cl | 3.895 |
| C-C | [CH2]N + ClCC1[C]=C1 | 4.107 |
| C-H | NCC1=CC1[CH]Cl + hydrogen atom, [H] | 4.132 |
| C-H | NCC1=C[C]1CCl + hydrogen atom, [H] | 4.204 |
| N-H | [NH]CC1=CC1CCl + hydrogen atom, [H] | 4.385 |
| C-H | NCC1=[C]C1CCl + hydrogen atom, [H] | 4.679 |